Computed conformers (gas phase, atoms numbered as in the SMILES, hydrogens last, ±0.1 kcal/mol)

C=C[C@H](CC(=O)O)O/C=C\C(=O)O:

conformer: shape, ΔE (kcal/mol)
- 1: C1-C2-C3-C4 -121°; C2-C3-C4-C5 -53°; C3-C4-C5-O6 123°; C4-C5-O7-H20 4°; C2-C3-O8-C9 -61°; hydrogen bond O7-H···O12 2.11 Å, 0.00
- 2: C1-C2-C3-C4 116°; C2-C3-C4-C5 169°; C3-C4-C5-O6 -23°; C4-C5-O7-H20 178°; C2-C3-O8-C9 -85°, 0.55
- 3: C1-C2-C3-C4 -9°; C2-C3-C4-C5 174°; C3-C4-C5-O6 -20°; C4-C5-O7-H20 179°; C2-C3-O8-C9 -121°, 1.61
- 4: C1-C2-C3-C4 -4°; C2-C3-C4-C5 175°; C3-C4-C5-O6 -21°; C4-C5-O7-H20 178°; C2-C3-O8-C9 -116°, 1.70
- 5: C1-C2-C3-C4 -104°; C2-C3-C4-C5 72°; C3-C4-C5-O6 34°; C4-C5-O7-H20 -178°; C2-C3-O8-C9 -157°, 1.93

CC(C)[C@H]1CC[C@@H](C#Cc2cccnc2)CCS1:

- 1: C1-C2-C4-C5 165°, 0.00
- 2: C1-C2-C4-C5 165°, 0.01
- 3: C1-C2-C4-C5 61°, 0.70
- 4: C1-C2-C4-C5 -65°, 0.71
- 5: C1-C2-C4-C5 176°, 2.19

C=C(CO/C=C/CF)OC:

- 1: C1-C2-C3-O4 -2°; C2-C3-O4-C5 180°; C3-O4-C5-C6 -1°; C5-C6-C7-F8 -112°; C1-C2-O9-C10 0°, 0.00
- 2: C1-C2-C3-O4 -15°; C2-C3-O4-C5 -80°; C3-O4-C5-C6 7°; C5-C6-C7-F8 114°; C1-C2-O9-C10 -2°, 0.47
- 3: C1-C2-C3-O4 135°; C2-C3-O4-C5 -72°; C3-O4-C5-C6 -2°; C5-C6-C7-F8 -112°; C1-C2-O9-C10 -3°, 1.01
- 4: C1-C2-C3-O4 0°; C2-C3-O4-C5 -180°; C3-O4-C5-C6 0°; C5-C6-C7-F8 0°; C1-C2-O9-C10 0°, 1.63
- 5: C1-C2-C3-O4 -13°; C2-C3-O4-C5 -80°; C3-O4-C5-C6 5°; C5-C6-C7-F8 0°; C1-C2-O9-C10 -2°, 2.06

C=C(CO/C=C\CF)OC:

- 1: C1-C2-C3-O4 -5°; C2-C3-O4-C5 -78°; C3-O4-C5-C6 168°; C5-C6-C7-F8 -117°; C1-C2-O9-C10 -2°, 0.00
- 2: C1-C2-C3-O4 -3°; C2-C3-O4-C5 -80°; C3-O4-C5-C6 180°; C5-C6-C7-F8 121°; C1-C2-O9-C10 -1°, 0.29
- 3: C1-C2-C3-O4 -117°; C2-C3-O4-C5 68°; C3-O4-C5-C6 -156°; C5-C6-C7-F8 127°; C1-C2-O9-C10 4°, 0.57
- 4: C1-C2-C3-O4 110°; C2-C3-O4-C5 82°; C3-O4-C5-C6 -166°; C5-C6-C7-F8 120°; C1-C2-O9-C10 -5°, 0.59
- 5: C1-C2-C3-O4 0°; C2-C3-O4-C5 -178°; C3-O4-C5-C6 -166°; C5-C6-C7-F8 127°; C1-C2-O9-C10 -1°, 1.12